Geometry and vibrations of C[C@@H]1[C@@H](NO)[C@@]2(C(F)(F)F)CS[C@]2(F)C[C@]1(C)C(N)=O, C11H16F4N2O2S, calculated (gas phase, Å, at the energy minimum)

Vibrational wavenumbers, cm⁻¹: 43, 56, 65, 118, 138, 145, 156, 178, 186, 216, 235, 256, 268, 291, 296, 304, 313, 324, 328, 331, 343, 354, 375, 398, 421, 430, 438, 476, 480, 489, 564, 580, 583, 595, 614, 632, 691, 712, 714, 751, 777, 822, 857, 874, 905, 934, 950, 959, 982, 993, 1021, 1040, 1066, 1091, 1114, 1121, 1142, 1145, 1149, 1178, 1182, 1198, 1204, 1221, 1234, 1264, 1292, 1311, 1316, 1334, 1353, 1363, 1378, 1409, 1417, 1419, 1443, 1492, 1497, 1502, 1505, 1507, 1510, 1512, 1635, 1746, 3036, 3053, 3058, 3075, 3089, 3110, 3119, 3133, 3138, 3142, 3156, 3190, 3494, 3606, 3752, 3833
Zero-point energy: 176.2 kcal/mol
Entropy at 298.15 K (vibrations below 60 cm^-1 counted as 60): 577.0 J/(mol K)
Rotational constants (GHz): 0.449, 0.291, 0.281

36
C[C@@H]1[C@@H](NO)[C@@]2(C(F)(F)F)CS[C@]2(F)C[C@]1(C)C(N)=O
H 0.8802 2.5882 1.1864
H 0.1808 -2.2182 3.4327
N 0.5024 -1.6829 2.6451
H 1.0494 -1.0857 -3.5674
H -2.3376 0.7022 2.0695
H 2.5314 0.6639 1.0955
C 0.4703 -0.4766 -1.4806
C 1.5678 0.3256 -0.7810
C 1.7095 0.0780 0.6844
F 1.6597 -2.5787 -1.2426
C 1.0984 -0.2485 -2.8798
H -0.3222 2.2545 2.4517
F 1.1952 1.6828 -0.9268
H -3.0313 0.4204 0.4656
C -2.1940 0.1875 1.1230
H 1.3712 1.8853 2.7383
H 0.7473 0.6567 -3.3602
H 1.9649 -0.9686 0.8286
C -0.9118 0.0369 -1.0180
F -0.2817 -2.5866 -2.1566
C 0.3795 0.4956 1.3928
C 0.5906 1.9026 1.9784
H -0.9774 1.6927 0.2807
C 0.4696 -1.9850 -1.2300
O -1.6633 0.5449 -3.1749
C 0.0776 -0.3891 2.6282
H -1.6240 -0.7853 -1.0622
C -0.8985 0.6171 0.4406
H 0.7040 -2.1819 1.8023
N -1.4902 1.0834 -1.8525
S 2.7619 0.0179 -2.1035
H -2.1997 -0.8860 1.3193
H -2.6091 0.6312 -3.3117
O -0.4834 0.0825 3.5996
H -0.7973 1.8151 -1.9746
F -0.0904 -2.2916 -0.0401